## Reaction enthalpies from bond strengths, calculated (gas phase, 298.15 K, bond dissociation enthalpies in kcal/mol, from a machine-learned potential, ±0.6 kcal/mol)

C#CCC(O)C=Cc1ccc(C)cc1 + N → Cc1ccc(C=CN)cc1 + C#CCCO
Broken: C-C in C#CCC(O)C=Cc1ccc(C)cc1 98.2, N-H in N 107.2
Formed: C-N in Cc1ccc(C=CN)cc1 102.3, C-H in C#CCCO 95.8
ΔH = 205.4 - 198.1 = 7.3 kcal/mol